A distorted molecule: computed positions (Å), relaxed positions (Å), forces (eV/Å, ±0.009) and work on the way back, half of force times distance (eV); atoms in the order of the SMILES, hydrogens last

# C=CS[C@H](C=C)CC#N

C1: at (-0.385, 0.053, 3.141); relaxed (-0.385, 0.053, 3.141); force (-0.854, 4.122, 10.113); work (0.000)
C2: at (-0.585, -0.303, 2.017); relaxed (-0.315, -0.449, 1.908); force (6.726, -6.136, -10.901); work (1.950)
S3: at (-1.692, -0.473, 0.824); relaxed (-1.692, -0.473, 0.824); force (-3.393, 0.113, -1.337); work (0.000)
C4: at (-0.861, -0.135, -0.768); relaxed (-0.861, -0.135, -0.768); force (0.648, 0.064, 0.201); work (0.000)
C5: at (0.098, -1.236, -1.099); relaxed (0.098, -1.236, -1.099); force (0.071, 0.038, 0.018); work (0.000)
C6: at (1.421, -1.114, -1.206); relaxed (1.421, -1.114, -1.206); force (-0.056, 0.006, 0.027); work (0.000)
C7: at (-0.264, 1.274, -0.757); relaxed (-0.264, 1.274, -0.757); force (0.017, 0.010, 0.009); work (0.000)
C8: at (0.215, 1.690, -2.076); relaxed (0.215, 1.690, -2.076); force (-0.008, -0.010, -0.018); work (0.000)
N9: at (0.575, 2.019, -3.124); relaxed (0.575, 2.019, -3.124); force (-0.005, -0.006, 0.020); work (0.000)
H10: at (-1.279, 0.540, 3.506); relaxed (-1.279, 0.540, 3.506); force (-0.057, 0.411, 1.220); work (0.000)
H11: at (0.456, -0.037, 3.814); relaxed (0.456, -0.037, 3.814); force (0.026, -0.113, -0.477); work (0.000)
H12: at (0.582, -0.934, 1.543); relaxed (0.582, -0.934, 1.543); force (-2.968, 1.594, 0.957); work (0.000)
H13: at (-1.690, -0.161, -1.477); relaxed (-1.690, -0.161, -1.477); force (-0.118, -0.043, 0.173); work (0.000)
H14: at (-0.361, -2.209, -1.228); relaxed (-0.361, -2.209, -1.228); force (-0.004, -0.012, -0.003); work (0.000)
H15: at (2.033, -1.973, -1.436); relaxed (2.033, -1.973, -1.436); force (0.006, -0.011, -0.003); work (0.000)
H16: at (1.931, -0.167, -1.096); relaxed (1.931, -0.167, -1.096); force (-0.009, -0.008, 0.003); work (0.000)
H17: at (-1.024, 1.980, -0.426); relaxed (-1.024, 1.980, -0.426); force (-0.021, 0.010, -0.008); work (0.000)
H18: at (0.560, 1.331, -0.045); relaxed (0.560, 1.331, -0.045); force (-0.002, -0.027, 0.004); work (0.000)

Sum of the work: 1.950 eV. Energy above the relaxed shape: 2.384 eV